Conformers, calculated (gas phase, atoms numbered as in the SMILES, hydrogens last, ±0.1 kcal/mol)

**CN(/C=C\S(C)(=O)=O)Cc1ccc(F)cc1**

conformer	shape	ΔE (kcal/mol)
1	C1-N2-C3-C4 13°; C3-C4-S5-C6 152°; C1-N2-C9-C10 -73°; N2-C9-C10-C11 -20°	0.00
2	C1-N2-C3-C4 177°; C3-C4-S5-C6 -85°; C1-N2-C9-C10 -80°; N2-C9-C10-C11 169°	0.92
3	C1-N2-C3-C4 -155°; C3-C4-S5-C6 153°; C1-N2-C9-C10 -53°; N2-C9-C10-C11 -57°	1.68
4	C1-N2-C3-C4 179°; C3-C4-S5-C6 173°; C1-N2-C9-C10 -65°; N2-C9-C10-C11 -68°	2.55

**FC(F)(F)OCc1ccccn1**

conformer	shape	ΔE (kcal/mol)
1	F1-C2-O5-C6 -61°; C2-O5-C6-C7 179°; O5-C6-C7-C8 -5°	0.00
2	F1-C2-O5-C6 -175°; C2-O5-C6-C7 104°; O5-C6-C7-C8 2°	0.50
3	F1-C2-O5-C6 -175°; C2-O5-C6-C7 -80°; O5-C6-C7-C8 111°	2.31
4	F1-C2-O5-C6 -68°; C2-O5-C6-C7 -100°; O5-C6-C7-C8 -175°	4.08